## Calculated geometry (isolated molecules, Å, at the energy minimum)

### CSC(=S)CCCl, C4H7ClS2

14
CSC(=S)CCCl C4H7ClS2
H 1.3842 -1.5263 -1.6303
H -1.0688 -1.0432 -1.6946
C 0.6766 -2.0054 -0.9610
H 0.7793 2.3703 1.5220
C -0.5385 -1.1256 -0.7440
C -0.1677 0.2760 -0.3050
H -0.7295 2.6645 2.4345
S -0.8742 0.6749 1.2129
Cl 1.5308 -2.3094 0.5771
S 0.7887 1.2474 -1.2010
H -1.2073 -1.5921 -0.0189
H -0.6519 2.9934 0.6790
H 0.3847 -2.9741 -1.3543
C -0.3065 2.3496 1.4836

Rotational constants (GHz): 2.092, 0.941, 0.791

### CSC(=S)CCO, C4H8OS2

15
CSC(=S)CCO C4H8OS2
H -0.7824 0.2437 -3.0649
C 0.3830 -0.6073 1.0836
H -1.5856 -0.2105 1.8599
S 0.5780 -1.0150 -1.5525
H 0.3353 -1.6941 0.9749
H 0.5508 -0.6414 -3.8588
C -0.5479 -0.1575 2.2032
C 0.1105 0.0307 -0.2599
O -0.2377 1.1277 2.6938
H -0.4354 -0.8392 3.0439
C 0.2693 -0.0230 -3.0101
S -0.5304 1.5225 -0.4619
H -0.3889 1.7394 1.9642
H 0.8722 0.8807 -2.9806
H 1.4092 -0.3569 1.3651

Rotational constants (GHz): 3.485, 1.084, 0.856

### CSC(=S)Cc1ccc(C#N)cc1, C10H9NS2

22
CSC(=S)Cc1ccc(C#N)cc1 C10H9NS2
C 0.8611 0.2932 -0.3384
C 0.6162 2.5901 0.3670
C 0.4660 -1.8836 0.8031
H 2.3696 -1.0393 0.3945
C 0.0683 0.5592 -1.4536
H 1.5225 -1.6131 -1.0495
S -0.6063 -2.8707 -0.1222
H -1.0586 2.0362 -2.5345
C 1.4010 -1.0945 -0.0973
C -1.6485 -3.6079 1.1314
S 0.4798 -1.7465 2.4261
H -2.1745 -2.8324 1.6814
C -0.6981 4.1638 -0.9747
H -0.1450 -0.2315 -2.1605
C -0.4490 1.8283 -1.6676
N -1.1210 5.2272 -1.1529
H 1.7308 1.1113 1.4428
H 0.8251 3.3853 1.0673
C 1.1268 1.3173 0.5702
H -2.3515 -4.2485 0.6044
H -1.0416 -4.1911 1.8185
C -0.1733 2.8472 -0.7554

Rotational constants (GHz): 1.370, 0.295, 0.274

### CSC(=S)Cc1ccc(F)cc1, C9H9FS2

21
CSC(=S)Cc1ccc(F)cc1 C9H9FS2
H -0.4401 2.3308 0.7578
C 0.4116 0.6141 -2.8056
C -0.6257 1.2596 0.7961
C -0.4118 -0.4538 -3.1132
C 0.4299 0.6347 1.6901
H 1.9758 -1.6271 2.7153
F -0.3370 -0.9974 -4.3397
H 0.9729 1.9978 -1.2697
H -1.9345 -1.8142 -2.4866
H -1.6160 1.0936 1.2240
C -1.3097 -0.9803 -2.2040
C 0.3289 1.1707 -1.5351
S 1.9768 1.1456 1.7255
H -2.0732 -0.8113 -0.2118
S -0.2178 -0.6914 2.5881
C -0.5668 0.6683 -0.5920
C 1.2184 -1.3374 3.4386
C -1.3791 -0.4092 -0.9379
H 1.6255 -0.5840 4.1073
H 1.0982 0.9931 -3.5476
H 0.8736 -2.2021 4.0005

Rotational constants (GHz): 1.429, 0.364, 0.330

### CSCC(=S)C(F)(F)F, C4H5F3S2

14
CSCC(=S)C(F)(F)F C4H5F3S2
C -1.0539 0.1643 0.0574
F -0.6094 2.4977 0.0416
H -0.4055 -0.8016 -1.7229
H 2.7320 -1.5628 0.3891
F -2.4073 1.8419 1.0150
S -1.8057 -1.1117 0.7000
C -0.2033 0.1091 -1.1659
C -1.1396 1.5136 0.7746
F -0.4969 1.4848 1.9392
S 1.5409 0.1599 -0.6605
C 1.6911 -1.4674 0.0893
H -0.3499 0.9812 -1.7995
H 1.4487 -2.2481 -0.6277
H 1.0589 -1.5609 0.9701

Rotational constants (GHz): 1.581, 0.947, 0.732

### CSCC(=S)CC#N, C5H7NS2

15
CSCC(=S)CC#N C5H7NS2
S 0.5088 -1.6289 -0.4169
C 1.6742 -0.9508 -1.6091
C -1.6630 0.8021 0.2544
H 1.7322 -1.6725 -2.4202
C -2.2480 0.4229 1.5409
C -0.1494 0.8954 0.3336
H 2.6566 -0.8359 -1.1575
H -1.9250 0.0347 -0.4770
S 0.6377 2.2097 -0.1922
H 0.0490 -0.7366 1.7129
C 0.5577 -0.3214 0.8426
H -2.0765 1.7523 -0.0714
H 1.3335 0.0040 -2.0033
N -2.6780 0.1178 2.5698
H 1.5902 -0.0925 1.0936

Rotational constants (GHz): 1.740, 1.071, 0.732